Electron affinities of radicals, computed (gas phase, 298.15 K, from a machine-learned potential, ±0.5 kcal/mol)

| radical | anion | electron affinity (kcal/mol) |
| --- | --- | --- |
| [NH]c1ccc(C=C=CCC(F)(F)F)cc1 | [NH-]c1ccc(C=C=CCC(F)(F)F)cc1 | 45.8 |
| [NH]c1ccc(CC=C=Cc2ccc(F)cc2)cc1 | [NH-]c1ccc(CC=C=Cc2ccc(F)cc2)cc1 | 41.9 |
| [O]C(=O)CC=C=CC[N+](=O)[O-] | O=C([O-])CC=C=CC[N+](=O)[O-] | 90.1 |
| O=C(O)[CH]C=C=CC[N+](=O)[O-] | O=C(O)[CH-]C=C=CC[N+](=O)[O-] | 53.3 |
| [O]C(=O)CCC=C=CB(O)O | O=C([O-])CCC=C=CB(O)O | 93.7 |
| O=C(O)[CH]CC=C=CB(O)O | O=C(O)[CH-]CC=C=CB(O)O | 55.8 |
| [O]B(O)C=C=CCCC(=O)O | O=C(O)CCC=C=CB([O-])O | 77.1 |
| [O]C(=O)CCC=C=CCO | O=C([O-])CCC=C=CCO | 87.5 |
| O=C(O)[CH]CC=C=CCO | O=C(O)[CH-]CC=C=CCO | 53.1 |
| O=C[CH]C=C=C[N+](=O)[O-] | O=C[CH-]C=C=C[N+](=O)[O-] | 65.1 |
| [O]CC=C=CC[N+](=O)[O-] | O=[N+]([O-])CC=C=CC[O-] | 56.0 |
| [O]B(O)CC=C=CCO | [O-]B(O)CC=C=CCO | 76.8 |
| [O]CCC=C=CCC1CCC1 | [O-]CCC=C=CCC1CCC1 | 47.3 |
| [O]CCCC=C=CCF | [O-]CCCC=C=CCF | 48.7 |
| [S]C=C=CCC1CC1 | [S-]C=C=CCC1CC1 | 50.1 |